Reaction enthalpies from bond strengths (calculated, gas phase, 298.15 K, bond dissociation enthalpies in kJ/mol, machine-learned potential, ±2 kJ/mol)

O=C1C(c2ccccc2)CCC1C1CCC1 + hydrogen fluoride, F -> fluorobenzene, Fc1ccccc1 + O=C1CCCC1C1CCC1; broken C-C in O=C1C(c2ccccc2)CCC1C1CCC1 390.7, F-H in hydrogen fluoride, F 570.3; formed C-F in fluorobenzene, Fc1ccccc1 529.5, C-H in O=C1CCCC1C1CCC1 382.8; ΔH 961.0 - 912.3 = 48.7 kJ/mol

O=C1CCCC1B(O)O + methane, C -> CC1CCC(B(O)O)C1=O + hydrogen, [H][H]; broken C-H in O=C1CCCC1B(O)O 383.4, C-H in methane, C 438.0; formed C-C in CC1CCC(B(O)O)C1=O 341.9, H-H in hydrogen, [H][H] 435.4; ΔH 821.4 - 777.3 = 44.1 kJ/mol